Enthalpies of homolysis (computed, gas phase, 298.15 K, machine-learned potential, ±3 kJ/mol)

CC(=O)OCC(C)OC(=O)CC(F)(F)F:

{"bond": "C-C", "radicals_formed": "[CH3] + CC(CO[C]=O)OC(=O)CC(F)(F)F", "enthalpy_of_homolysis_kj_per_mol": 399.8}
{"bond": "C-O", "radicals_formed": "C[C]=O + CC(C[O])OC(=O)CC(F)(F)F", "enthalpy_of_homolysis_kj_per_mol": 425.3}
{"bond": "C-O", "radicals_formed": "CC([O])=O + [CH2]C(C)OC(=O)CC(F)(F)F", "enthalpy_of_homolysis_kj_per_mol": 379.3}
{"bond": "C-C", "radicals_formed": "[CH2]OC(C)=O + C[CH]OC(=O)CC(F)(F)F", "enthalpy_of_homolysis_kj_per_mol": 377.1}
{"bond": "C-C", "radicals_formed": "CC(=O)OC[CH]OC(=O)CC(F)(F)F + [CH3]", "enthalpy_of_homolysis_kj_per_mol": 386.2}
{"bond": "C-O", "radicals_formed": "C[CH]COC(C)=O + [O]C(=O)CC(F)(F)F", "enthalpy_of_homolysis_kj_per_mol": 393.2}
{"bond": "C-O", "radicals_formed": "CC(=O)OCC(C)[O] + O=[C]CC(F)(F)F", "enthalpy_of_homolysis_kj_per_mol": 431.4}
{"bond": "C-C", "radicals_formed": "CC(=O)OCC(C)O[C]=O + [CH2]C(F)(F)F", "enthalpy_of_homolysis_kj_per_mol": 387.8}
{"bond": "C-C", "radicals_formed": "[CH2]C(=O)OC(C)COC(C)=O + F[C](F)F", "enthalpy_of_homolysis_kj_per_mol": 393.0}
{"bond": "C-F", "radicals_formed": "CC(=O)OCC(C)OC(=O)C[C](F)F + [F]", "enthalpy_of_homolysis_kj_per_mol": 530.0}
{"bond": "C-H", "radicals_formed": "[CH2]C(=O)OCC(C)OC(=O)CC(F)(F)F + [H]", "enthalpy_of_homolysis_kj_per_mol": 416.7}
{"bond": "C-H", "radicals_formed": "CC(=O)O[CH]C(C)OC(=O)CC(F)(F)F + [H]", "enthalpy_of_homolysis_kj_per_mol": 418.7}
{"bond": "C-H", "radicals_formed": "C[C](COC(C)=O)OC(=O)CC(F)(F)F + [H]", "enthalpy_of_homolysis_kj_per_mol": 414.8}
{"bond": "C-H", "radicals_formed": "[CH2]C(COC(C)=O)OC(=O)CC(F)(F)F + [H]", "enthalpy_of_homolysis_kj_per_mol": 432.1}
{"bond": "C-H", "radicals_formed": "CC(=O)OCC(C)OC(=O)[CH]C(F)(F)F + [H]", "enthalpy_of_homolysis_kj_per_mol": 419.5}

CC(=O)OCC(C)OC(=O)CS:

{"bond": "C-C", "radicals_formed": "[CH3] + CC(CO[C]=O)OC(=O)CS", "enthalpy_of_homolysis_kj_per_mol": 400.1}
{"bond": "C-O", "radicals_formed": "C[C]=O + CC(C[O])OC(=O)CS", "enthalpy_of_homolysis_kj_per_mol": 423.7}
{"bond": "C-O", "radicals_formed": "CC([O])=O + [CH2]C(C)OC(=O)CS", "enthalpy_of_homolysis_kj_per_mol": 378.4}
{"bond": "C-C", "radicals_formed": "[CH2]OC(C)=O + C[CH]OC(=O)CS", "enthalpy_of_homolysis_kj_per_mol": 375.5}
{"bond": "C-C", "radicals_formed": "CC(=O)OC[CH]OC(=O)CS + [CH3]", "enthalpy_of_homolysis_kj_per_mol": 384.7}
{"bond": "C-O", "radicals_formed": "C[CH]COC(C)=O + [O]C(=O)CS", "enthalpy_of_homolysis_kj_per_mol": 384.4}
{"bond": "C-O", "radicals_formed": "CC(=O)OCC(C)[O] + O=[C]CS", "enthalpy_of_homolysis_kj_per_mol": 426.4}
{"bond": "C-C", "radicals_formed": "CC(=O)OCC(C)O[C]=O + [CH2]S", "enthalpy_of_homolysis_kj_per_mol": 357.3}
{"bond": "C-S", "radicals_formed": "[CH2]C(=O)OC(C)COC(C)=O + [SH]", "enthalpy_of_homolysis_kj_per_mol": 290.5}
{"bond": "C-H", "radicals_formed": "[CH2]C(=O)OCC(C)OC(=O)CS + [H]", "enthalpy_of_homolysis_kj_per_mol": 415.0}
{"bond": "C-H", "radicals_formed": "CC(=O)O[CH]C(C)OC(=O)CS + [H]", "enthalpy_of_homolysis_kj_per_mol": 416.3}
{"bond": "C-H", "radicals_formed": "C[C](COC(C)=O)OC(=O)CS + [H]", "enthalpy_of_homolysis_kj_per_mol": 414.5}
{"bond": "C-H", "radicals_formed": "[CH2]C(COC(C)=O)OC(=O)CS + [H]", "enthalpy_of_homolysis_kj_per_mol": 433.8}
{"bond": "C-H", "radicals_formed": "CC(=O)OCC(C)OC(=O)[CH]S + [H]", "enthalpy_of_homolysis_kj_per_mol": 359.4}
{"bond": "S-H", "radicals_formed": "CC(=O)OCC(C)OC(=O)C[S] + [H]", "enthalpy_of_homolysis_kj_per_mol": 367.2}

CC(C)CC(C)OC(=O)CCc1ccccc1:

{"bond": "C-C", "radicals_formed": "[CH3] + C[CH]CC(C)OC(=O)CCc1ccccc1", "enthalpy_of_homolysis_kj_per_mol": 372.5}
{"bond": "C-C", "radicals_formed": "C[CH]C + [CH2]C(C)OC(=O)CCc1ccccc1", "enthalpy_of_homolysis_kj_per_mol": 379.5}
{"bond": "C-C", "radicals_formed": "[CH2]C(C)C + C[CH]OC(=O)CCc1ccccc1", "enthalpy_of_homolysis_kj_per_mol": 382.6}
{"bond": "C-C", "radicals_formed": "CC(C)C[CH]OC(=O)CCc1ccccc1 + [CH3]", "enthalpy_of_homolysis_kj_per_mol": 377.4}
{"bond": "C-O", "radicals_formed": "C[CH]CC(C)C + [O]C(=O)CCc1ccccc1", "enthalpy_of_homolysis_kj_per_mol": 390.2}
{"bond": "C-O", "radicals_formed": "CC(C)CC(C)[O] + O=[C]CCc1ccccc1", "enthalpy_of_homolysis_kj_per_mol": 433.8}
{"bond": "C-C", "radicals_formed": "CC(C)CC(C)O[C]=O + [CH2]Cc1ccccc1", "enthalpy_of_homolysis_kj_per_mol": 401.0}
{"bond": "C-C", "radicals_formed": "[CH2]C(=O)OC(C)CC(C)C + [CH2]c1ccccc1", "enthalpy_of_homolysis_kj_per_mol": 320.2}
{"bond": "C-C", "radicals_formed": "[CH2]CC(=O)OC(C)CC(C)C + [c]1ccccc1", "enthalpy_of_homolysis_kj_per_mol": 439.8}
{"bond": "C-H", "radicals_formed": "[CH2]C(C)CC(C)OC(=O)CCc1ccccc1 + [H]", "enthalpy_of_homolysis_kj_per_mol": 427.1}
{"bond": "C-H", "radicals_formed": "C[C](C)CC(C)OC(=O)CCc1ccccc1 + [H]", "enthalpy_of_homolysis_kj_per_mol": 406.7}
{"bond": "C-H", "radicals_formed": "CC(C)[CH]C(C)OC(=O)CCc1ccccc1 + [H]", "enthalpy_of_homolysis_kj_per_mol": 418.6}
{"bond": "C-H", "radicals_formed": "C[C](CC(C)C)OC(=O)CCc1ccccc1 + [H]", "enthalpy_of_homolysis_kj_per_mol": 414.9}
{"bond": "C-H", "radicals_formed": "[CH2]C(CC(C)C)OC(=O)CCc1ccccc1 + [H]", "enthalpy_of_homolysis_kj_per_mol": 431.1}
{"bond": "C-H", "radicals_formed": "CC(C)CC(C)OC(=O)[CH]Cc1ccccc1 + [H]", "enthalpy_of_homolysis_kj_per_mol": 400.6}
{"bond": "C-H", "radicals_formed": "CC(C)CC(C)OC(=O)C[CH]c1ccccc1 + [H]", "enthalpy_of_homolysis_kj_per_mol": 374.5}
{"bond": "C-H", "radicals_formed": "CC(C)CC(C)OC(=O)CCc1[c]cccc1 + [H]", "enthalpy_of_homolysis_kj_per_mol": 471.2}
{"bond": "C-H", "radicals_formed": "CC(C)CC(C)OC(=O)CCc1c[c]ccc1 + [H]", "enthalpy_of_homolysis_kj_per_mol": 470.7}
{"bond": "C-H", "radicals_formed": "CC(C)CC(C)OC(=O)CCc1cc[c]cc1 + [H]", "enthalpy_of_homolysis_kj_per_mol": 472.2}